Bond strengths, computed (gas phase, 298.15 K, machine-learned potential, ±2 kJ/mol)

3-methylsulfinylpyridine (CS(=O)c1cccnc1):

| bond | radicals formed | bond dissociation enthalpy (kJ/mol) |
| --- | --- | --- |
| C-S | methyl radical ([CH3]) + O=[S]c1cccnc1 | 215.7 |
| C-S | C[S]=O + [c]1cccnc1 | 272.9 |
| C-H | [CH2]S(=O)c1cccnc1 + hydrogen atom ([H]) | 428.7 |
| C-H | CS(=O)c1[c]nccc1 + hydrogen atom ([H]) | 446.2 |
| C-H | CS(=O)c1cc[c]nc1 + hydrogen atom ([H]) | 452.3 |
| C-H | CS(=O)c1[c]ccnc1 + hydrogen atom ([H]) | 471.1 |
| C-H | CS(=O)c1c[c]cnc1 + hydrogen atom ([H]) | 474.2 |

CS(=O)c1cccnc1F:

| bond | radicals formed | bond dissociation enthalpy (kJ/mol) |
| --- | --- | --- |
| C-S | methyl radical ([CH3]) + O=[S]c1cccnc1F | 219.6 |
| C-S | C[S]=O + Fc1[c]cccn1 | 279.6 |
| C-H | [CH2]S(=O)c1cccnc1F + hydrogen atom ([H]) | 429.6 |
| C-H | CS(=O)c1cc[c]nc1F + hydrogen atom ([H]) | 458.5 |
| C-H | CS(=O)c1c[c]cnc1F + hydrogen atom ([H]) | 480.6 |
| C-H | CS(=O)c1[c]ccnc1F + hydrogen atom ([H]) | 486.5 |
| C-F | CS(=O)c1[c]nccc1 + fluorine atom ([F]) | 525.0 |

CS(=O)c1ncccc1-c1cccs1:

| bond | radicals formed | bond dissociation enthalpy (kJ/mol) |
| --- | --- | --- |
| C-S | methyl radical ([CH3]) + O=[S]c1ncccc1-c1cccs1 | 223.3 |
| C-S | C[S]=O + [c]1ncccc1-c1cccs1 | 238.4 |
| C-H | [CH2]S(=O)c1ncccc1-c1cccs1 + hydrogen atom ([H]) | 430.8 |
| C-H | CS(=O)c1n[c]ccc1-c1cccs1 + hydrogen atom ([H]) | 453.0 |
| C-H | CS(=O)c1ncc[c]c1-c1cccs1 + hydrogen atom ([H]) | 471.1 |
| C-H | CS(=O)c1nc[c]cc1-c1cccs1 + hydrogen atom ([H]) | 475.0 |
| C-H | CS(=O)c1ncccc1-c1c[c]cs1 + hydrogen atom ([H]) | 483.9 |
| C-H | CS(=O)c1ncccc1-c1[c]ccs1 + hydrogen atom ([H]) | 487.4 |
| C-H | CS(=O)c1ncccc1-c1cc[c]s1 + hydrogen atom ([H]) | 491.8 |
| C-C | CS(=O)c1[c]cccn1 + [c]1cccs1 | 512.4 |